**Isomers of C6H10O3, computed (gas phase, 298.15 K, ±0.19 kcal/mol)**

isomer: ΔH relative to the lowest isomer listed (kcal/mol)
CC#C[C@H](O)[C@H](O)CO: 0.0
CC#C[C@H](O)[C@@H](O)CO: 0.4